Conformers, calculated (isolated molecules, atoms numbered as in the SMILES, hydrogens last, ±0.1 kcal/mol)

**CC#CCC(=O)N(C)Cc1ccco1**

conformer: shape, relative energy (kcal/mol)
1: C3-C4-C5-O6 -108°; C4-C5-N7-C8 -12°; C5-N7-C9-C10 84°; N7-C9-C10-C11 -89°, 0.00
2: C3-C4-C5-O6 107°; C4-C5-N7-C8 13°; C5-N7-C9-C10 -84°; N7-C9-C10-C11 87°, 0.01
3: C3-C4-C5-O6 113°; C4-C5-N7-C8 -177°; C5-N7-C9-C10 -95°; N7-C9-C10-C11 -110°, 0.05
4: C3-C4-C5-O6 114°; C4-C5-N7-C8 -176°; C5-N7-C9-C10 -95°; N7-C9-C10-C11 -115°, 0.06
5: C3-C4-C5-O6 -115°; C4-C5-N7-C8 13°; C5-N7-C9-C10 -85°; N7-C9-C10-C11 93°, 0.17

**CC#CCN(C)C(=O)C[C@H]1CO1**

1: C3-C4-N5-C6 -82°; C4-N5-C7-O8 -175°; N5-C7-C9-C10 87°; C7-C9-C10-C11 -156°, 0.00
2: C3-C4-N5-C6 84°; C4-N5-C7-O8 -179°; N5-C7-C9-C10 -91°; C7-C9-C10-C11 -22°, 0.03
3: C3-C4-N5-C6 -77°; C4-N5-C7-O8 -167°; N5-C7-C9-C10 -180°; C7-C9-C10-C11 96°, 0.58
4: C3-C4-N5-C6 -80°; C4-N5-C7-O8 -168°; N5-C7-C9-C10 -178°; C7-C9-C10-C11 95°, 0.60
5: C3-C4-N5-C6 76°; C4-N5-C7-O8 167°; N5-C7-C9-C10 -178°; C7-C9-C10-C11 96°, 0.62

**CC#CCN(C)C(=O)COC(C)=O**

1: C3-C4-N5-C6 77°; C4-N5-C7-O8 166°; N5-C7-C9-O10 -178°; C7-C9-O10-C11 74°; C9-O10-C11-C12 -170°, 0.00
2: C3-C4-N5-C6 -80°; C4-N5-C7-O8 -167°; N5-C7-C9-O10 180°; C7-C9-O10-C11 75°; C9-O10-C11-C12 -170°, 0.00
3: C3-C4-N5-C6 63°; C4-N5-C7-O8 5°; N5-C7-C9-O10 178°; C7-C9-O10-C11 -73°; C9-O10-C11-C12 170°, 0.17
4: C3-C4-N5-C6 60°; C4-N5-C7-O8 -8°; N5-C7-C9-O10 179°; C7-C9-O10-C11 75°; C9-O10-C11-C12 -170°, 0.25
5: C3-C4-N5-C6 61°; C4-N5-C7-O8 -10°; N5-C7-C9-O10 -180°; C7-C9-O10-C11 74°; C9-O10-C11-C12 -171°, 0.27